# Electron affinities of radicals, calculated (isolated molecules, 298.15 K, ±2 kJ/mol)

radical,anion,electron affinity (kJ/mol)
[O]CC1CN(c2ccccc2)CCO1,[O-]CC1CN(c2ccccc2)CCO1,217
C=COC(C=CC([NH])=O)CC#N,C=COC(C=CC([NH-])=O)CC#N,341
C=COC([CH]C#N)C=CC(N)=O,C=COC(C=CC(N)=O)[CH-]C#N,221
[CH2]C(=O)OCC#CCBr,[CH2-]C(=O)OCC#CCBr,195